Reaction thermochemistry (calculated, gas phase, 298.15 K, ±3 kJ/mol)

reaction                                                                                    type                                       heat of reaction (kJ/mol)  ΔG (kJ/mol)
CC(=O)NCC(=O)NCC(=O)O + methylamine, CN = CNC(=O)CNC(=O)CNC(C)=O + water, O                 condensation of the acid with methylamine  -33.5                      -31.5
CC(=O)NCC(=O)NCC(=O)O = CNC(=O)CNC(C)=O + carbon dioxide, O=C=O                             loss of carbon dioxide                     -21.4                      -72.7
CC(=O)NCC(=O)NCC(=O)O + chlorine, ClCl = CC(=O)NC(Cl)C(=O)NCC(=O)O + hydrogen chloride, Cl  chlorination of a saturated carbon         -114.2                     -117.0
CC(=O)NCC(=O)NCC(=O)O + methanol, CO = COC(=O)CNC(=O)CNC(C)=O + water, O                    esterification with methanol               -21.6                      -15.9